Vibrations of C=CO[C@@H](/C=C/Oc1ccccc1)C(F)(F)F, C12H11F3O2, calculated (gas phase, harmonic)

Harmonic vibrations (cm^-1): 22, 42, 45, 64, 70, 88, 156, 162, 217, 224, 253, 277, 301, 317, 367, 417, 422, 467, 509, 537, 573, 576, 605, 622, 703, 705, 712, 729, 770, 834, 842, 846, 855, 901, 914, 941, 969, 984, 988, 1001, 1010, 1018, 1045, 1100, 1122, 1168, 1178, 1188, 1193, 1218, 1241, 1270, 1296, 1318, 1327, 1347, 1357, 1360, 1374, 1409, 1445, 1492, 1531, 1640, 1648, 1682, 1738, 3031, 3178, 3184, 3188, 3193, 3200, 3203, 3209, 3215, 3216, 3274
Zero-point energy: 549 kJ/mol
Entropy at 298.15 K (vibrations below 60 cm^-1 counted as 60): 530.6 J/(mol K)
Rotational constants (GHz): 0.997, 0.213, 0.187